## Cube of single atoms of H, Na and O, Na6H6O7, computed

Start (Å):
Na -0.02 0.14 0.03
O 1.75 -0.08 -0.08
Na 3.52 -0.03 0.02
O 3.63 1.63 -0.03
O 3.68 3.37 0.01
Na 2.36 3.64 0.07
H 0.56 3.69 0.06
H 0.07 2.63 -0.00
H -0.05 -0.04 2.75
O 2.54 -0.00 3.78
O 3.60 0.73 3.74
H 3.71 2.47 3.64
Na 3.23 3.64 3.74
O 1.58 3.71 3.63
H -0.05 3.47 3.71
O 0.08 1.68 3.72
Na 3.65 0.01 1.72
Na 3.67 3.75 1.80
H -0.05 3.69 1.89

Relaxed: Na6H3O7, H2 (hydrogen) and H
Energy released: 38.5 eV, ±2%

Relaxed positions (Å):
Na (0.52, 0.66, 0.01); O (2.07, -0.86, 0.14); Na (3.93, 0.14, -0.34); O (4.12, 1.33, 1.41); O (2.86, 1.87, 0.67); Na (1.54, 2.87, 2.42); H (-1.08, 2.24, -1.31); H (-1.09, 2.43, -0.59); H (-0.64, 1.09, 2.68); O (2.48, 1.64, 4.07); O (3.99, 1.68, 4.01); H (4.11, 1.52, 3.04); Na (3.21, 3.58, 4.81); O (2.97, 4.66, 2.93); H (2.77, 5.58, 2.84); O (0.02, 1.25, 1.99); Na (2.29, 0.14, 2.31); Na (4.17, 3.50, 1.52); H (-0.78, 2.78, 1.60)

Heated to 2200 K, 1.5 ps at each temperature: Na4H2O4, Na2H2O3 and H2 (hydrogen)

## Spider of single atoms of Br and K, K19Br19

Start (Å):
K 1.82 2.44 0.09
Br -0.71 2.83 -0.05
K -2.41 1.10 0.07
Br -2.53 -1.22 0.05
K -0.66 -2.72 0.08
Br 1.82 -2.39 0.00
K 5.38 2.29 1.34
Br 7.68 3.12 2.37
K 9.41 3.98 0.18
Br 11.10 4.78 -1.96
K 2.24 5.35 1.39
Br 3.19 7.60 2.44
K 3.77 9.48 0.03
Br 4.53 11.15 -1.96
K -2.19 5.32 1.33
Br -3.24 7.54 2.28
K -3.88 9.41 0.12
Br -4.64 11.13 -1.93
K -5.30 2.08 1.46
Br -7.65 3.17 2.40
K -9.40 3.87 0.17
Br -11.11 4.48 -1.98
K -5.20 -2.23 1.26
Br -7.65 -3.19 2.42
K -9.42 -3.88 0.13
Br -11.16 -4.75 -2.16
K -2.17 -5.35 1.35
Br -3.13 -7.67 2.38
K -3.84 -9.32 0.18
Br -4.46 -11.30 -2.05
K 2.28 -5.33 1.36
Br 3.25 -7.67 2.47
K 3.96 -9.32 0.20
Br 4.73 -11.10 -2.04
K 5.33 -2.13 1.39
Br 7.61 -3.12 2.40
K 9.35 -3.85 0.16
Br 11.12 -4.59 -2.11

Relaxed: K19Br19
Energy released: 3124 kJ/mol, ±2%

## Spider of single atoms of O and Si, Si17O22

Start (Å):
O (2.24, 0.04, 0.01); Si (1.16, 1.61, 0.04); Si (-0.50, 1.96, -0.04); O (-1.74, 0.88, -0.03); Si (-1.79, -0.82, -0.10); O (-0.44, -1.83, 0.00); O (1.34, -1.60, 0.06); Si (3.50, 1.47, 0.91); Si (5.08, 2.22, 1.52); Si (6.18, 2.64, 0.16); O (7.38, 3.10, -1.43); Si (1.36, 3.56, 0.90); Si (2.05, 4.90, 1.60); O (2.63, 6.34, 0.17); Si (3.07, 7.40, -1.50); O (-1.45, 3.58, 0.90); Si (-2.15, 4.96, 1.66); Si (-2.59, 6.30, 0.05); O (-3.14, 7.36, -1.45); O (-3.55, 1.37, 0.85); O (-5.07, 2.09, 1.64); Si (-6.28, 2.58, 0.12); O (-7.46, 3.00, -1.34); O (-3.52, -1.50, 1.04); O (-5.07, -2.11, 1.50); O (-6.37, -2.69, 0.07); Si (-7.45, -3.12, -1.41); O (-1.53, -3.63, 0.92); O (-2.03, -5.18, 1.56); O (-2.65, -6.25, 0.12); O (-2.97, -7.44, -1.30); O (1.40, -3.53, 0.95); O (2.07, -5.16, 1.65); Si (2.65, -6.29, 0.19); O (3.16, -7.49, -1.26); O (3.50, -1.37, 0.90); Si (5.00, -2.13, 1.57); Si (6.28, -2.51, 0.12); Si (7.35, -3.00, -1.34)

Relaxed: Si14O11, Si2O2, SiO and 4 O2
Energy released: 78.9 eV, ±2%

Relaxed positions (Å):
O (1.72, -1.02, 0.97); Si (0.83, -0.78, -0.58); Si (-0.58, 1.01, -0.06); O (-2.01, 0.38, -0.53); Si (-2.43, -0.73, -1.67); O (-1.14, -1.82, -1.68); O (-0.23, -2.05, -0.52); Si (1.74, 0.22, 2.18); Si (4.28, 1.87, 1.85); Si (5.45, 1.71, -0.12); O (4.67, 2.30, -1.46); Si (-0.10, 1.49, 2.20); Si (2.14, 2.33, 0.90); O (2.26, 1.81, -0.69); Si (3.15, 2.09, -2.06); O (-0.48, 2.58, -0.53); Si (0.04, 3.57, 0.79); Si (0.46, 4.99, -2.25); O (-0.86, 5.54, -2.74); O (-3.50, 0.46, 2.33); O (-4.47, 0.86, 2.93); Si (-6.30, 1.26, -0.18); O (-7.34, 0.81, -1.42); O (-4.36, -2.49, 1.19); O (-5.46, -2.19, 1.58); O (-5.27, 0.02, -0.68); Si (-6.32, -0.43, -1.94); O (-1.31, -1.95, 2.42); O (-1.86, -2.73, 3.16); O (-2.06, -4.37, 0.28); O (-1.27, -4.94, -0.42); O (2.23, -3.73, -0.04); O (3.40, -3.10, 0.23); Si (3.19, -1.43, 0.05); O (2.29, -1.12, -1.30); O (2.70, -0.33, 3.34); Si (4.42, -0.05, 3.42); Si (4.99, -0.40, 1.05); Si (7.07, 0.11, -0.05)

Heated to 2200 K, 1.5 ps at each temperature: Si15O12, Si2O2 and 4 O2